Computed tautomers (isolated molecules, 298.15 K, ±0.5 kcal/mol)

tautomer A: tautomer B; ΔH (A to B) (kcal/mol); ΔG (A to B) (kcal/mol)
CSC1=CSC(=Cc2ccccc2)N1: CSc1csc(Cc2ccccc2)n1; -17.2; -16.5
CSc1csc(=N)[nH]1: CSc1csc(N)n1; -8.9; -8.7
C=C(O)Oc1nc(SC)cs1: CSc1csc(OC(C)=O)n1; -22.2; -23.3
C=C(O)c1csc(SC)n1: CSc1nc(C(C)=O)cs1; -10.9; -11.6
CSc1nc(C(=N)O)cs1: CSc1nc(C(N)=O)cs1; -12.3; -12.8
C=C(O)Nc1csc(SC)n1: CSc1nc(NC(C)=O)cs1; -25.2; -25.8
CSc1nc(N=C(C)O)cs1: CSc1nc(NC(C)=O)cs1; -7.0; -8.0
CSC1=NC(=S)CS1: CSc1nc(S)cs1; -4.7; -5.5
CC1=CSC(=Cc2ccccc2)N1: Cc1csc(Cc2ccccc2)n1; -17.1; -17.1
Cc1csc(=O)[nH]1: Cc1csc(O)n1; 7.9; 8.0
C=C1NC(C#N)=CS1: Cc1nc(C#N)cs1; -23.3; -23.5
C=C1NC(C(C)(C)C)=CS1: Cc1nc(C(C)(C)C)cs1; -21.1; -21.2